# Computed bond dissociation enthalpy by substituent (gas phase, 298.15 K, machine-learned potential, ±0.6 kcal/mol)

substituent	molecule	product	bond dissociation enthalpy (kcal/mol)
bromo	C=CC(Br)OC(=O)CC=O	C=CC([O])Br + O=[C]CC=O	97.8
hydroxy	C=CC(O)OC(=O)CC=O	C=CC([O])O + O=[C]CC=O	100.3
H	C=CCOC(=O)CC=O	C=CC[O] + O=[C]CC=O	100.5
4-aminophenyl	C=CC(OC(=O)CC=O)c1ccc(N)cc1	C=CC([O])c1ccc(N)cc1 + O=[C]CC=O	100.8
2-oxopropyl	C=CC(CC(C)=O)OC(=O)CC=O	C=CC([O])CC(C)=O + O=[C]CC=O	100.8
dimethylamino	C=CC(OC(=O)CC=O)N(C)C	C=CC([O])N(C)C + O=[C]CC=O	101.0
fluoromethyl	C=CC(CF)OC(=O)CC=O	C=CC([O])CF + O=[C]CC=O	101.3
methoxycarbonyl	C=CC(OC(=O)CC=O)C(=O)OC	C=CC([O])C(=O)OC + O=[C]CC=O	102.8